## Acidities (computed, gas phase, 298.15 K, from a machine-learned potential, ±0.02 eV)

### O=C(CCC(=O)c1ccncc1)c1ccccc1

| ion formed | atom | deprotonation enthalpy (eV) |
| --- | --- | --- |
| O=C([CH-]CC(=O)c1ccccc1)c1ccncc1 | C | 14.805 |
| O=C([CH-]CC(=O)c1ccncc1)c1ccccc1 | C | 14.904 |

### O=C(CCO)CCC(=O)C(=O)O

| ion formed | atom | deprotonation enthalpy (eV) |
| --- | --- | --- |
| O=C(C[CH-]C(=O)C(=O)O)CCO | C | 14.236 |
| O=C(CCO)CCC(=O)C(=O)[O-] | O | 14.299 |
| O=C([CH-]CC(=O)C(=O)O)CCO | C | 14.745 |

### O=C(CCO)CCC(=O)c1ccccc1

| ion formed | atom | deprotonation enthalpy (eV) |
| --- | --- | --- |
| O=C(C[CH-]C(=O)c1ccccc1)CCO | C | 14.853 |
| O=C([CH-]CC(=O)c1ccccc1)CCO | C | 14.918 |
| O=C([CH-]CO)CCC(=O)c1ccccc1 | C | 15.204 |
| O=C(CC[O-])CCC(=O)c1ccccc1 | O | 15.770 |

### O=C(Cl)CCC(=O)C1CO1

| ion formed | atom | deprotonation enthalpy (eV) |
| --- | --- | --- |
| O=C(Cl)[CH-]CC(=O)C1CO1 | C | 14.802 |
| O=C(Cl)C[CH-]C(=O)C1CO1 | C | 15.147 |

### O=C(F)CCC(=O)c1ccc(C(F)(F)F)cc1

| ion formed | atom | deprotonation enthalpy (eV) |
| --- | --- | --- |
| O=C(F)[CH-]CC(=O)c1ccc(C(F)(F)F)cc1 | C | 14.864 |
| O=C(F)C[CH-]C(=O)c1ccc(C(F)(F)F)cc1 | C | 14.908 |

### O=C(O)C(=O)CCC(=O)c1ccc(Cl)cc1

| ion formed | atom | deprotonation enthalpy (eV) |
| --- | --- | --- |
| O=C(O)C(=O)[CH-]CC(=O)c1ccc(Cl)cc1 | C | 14.181 |
| O=C([O-])C(=O)CCC(=O)c1ccc(Cl)cc1 | O | 14.378 |

### O=C(O)CCC(=O)Cl

| ion formed | atom | deprotonation enthalpy (eV) |
| --- | --- | --- |
| O=C(Cl)[CH-]CC(=O)O | C | 14.537 |
| O=C([O-])CCC(=O)Cl | O | 14.577 |
| O=C(O)[CH-]CC(=O)Cl | C | 15.429 |

### O=C(S)CCC(=O)c1ccco1

| ion formed | atom | deprotonation enthalpy (eV) |
| --- | --- | --- |
| O=C([S-])CCC(=O)c1ccco1 | S | 14.456 |
| O=C(S)[CH-]CC(=O)c1ccco1 | C | 15.066 |
| O=C(S)C[CH-]C(=O)c1ccco1 | C | 15.258 |